Computed reaction enthalpies from bond strengths (gas phase, 298.15 K, bond dissociation enthalpies in kcal/mol, from a machine-learned potential, ±0.5 kcal/mol)

O=Cc1ncc(CO)cn1 + O → OO + Cc1cnc(C=O)nc1; broken O-C in O=Cc1ncc(CO)cn1 80.0, O-H in O 118.6; formed O-O in OO 50.1, C-H in Cc1cnc(C=O)nc1 89.6; ΔH 198.6 - 139.7 = 58.9 kcal/mol